Computed bond lengths and angles (isolated molecules, atoms numbered as in the SMILES, hydrogens last):

NC(=O)[C@@]12SC[C@@H](S(N)(=O)=O)[C@@H]1C[C@](N)([N+](=O)[O-])C[C@@H]2/C=N\O

| bond | length (Å) |
| --- | --- |
| N1-C2 | 1.347 |
| C2=O3 | 1.222 |
| C2-C4 | 1.546 |
| C4-S5 | 1.829 |
| S5-C6 | 1.825 |
| C6-C7 | 1.536 |
| C7-S8 | 1.795 |
| S8-N9 | 1.631 |
| S8=O10 | 1.429 |
| S8=O11 | 1.432 |
| C7-C12 | 1.534 |
| C12-C13 | 1.532 |
| C13-C14 | 1.518 |
| C14-N15 | 1.413 |
| C14-N16 | 1.568 |
| N16=O17 | 1.220 |
| N16-O18 | 1.219 |
| C14-C19 | 1.518 |
| C19-C20 | 1.529 |
| C20-C21 | 1.502 |
| C21=N22 | 1.276 |
| N22-O23 | 1.405 |
| C12-C4 | 1.539 |
| C20-C4 | 1.549 |
| N1-H24 | 1.006 |
| N1-H25 | 1.006 |
| C6-H26 | 1.087 |
| C6-H27 | 1.087 |
| C7-H28 | 1.090 |
| N9-H29 | 1.016 |
| N9-H30 | 1.010 |
| C12-H31 | 1.087 |
| C13-H32 | 1.093 |
| C13-H33 | 1.089 |
| N15-H34 | 1.010 |
| N15-H35 | 1.011 |
| C19-H36 | 1.091 |
| C19-H37 | 1.088 |
| C20-H38 | 1.091 |
| C21-H39 | 1.083 |
| O23-H40 | 0.960 |

| angle | value (degrees) |
| --- | --- |
| N1-C2-O3 | 123.3 |
| N1-C2-C4 | 116.6 |
| O3-C2-C4 | 119.6 |
| C2-C4-S5 | 114.1 |
| C2-C4-C12 | 109.7 |
| C2-C4-C20 | 104.6 |
| S5-C4-C12 | 104.4 |
| S5-C4-C20 | 111.9 |
| C12-C4-C20 | 112.4 |
| C4-S5-C6 | 95.0 |
| S5-C6-C7 | 107.9 |
| C6-C7-S8 | 108.8 |
| C6-C7-C12 | 108.1 |
| S8-C7-C12 | 116.6 |

NC(=O)[C@@]12SC[C@@H](S(N)(=O)=O)[C@H]1C[C@@](N)([N+](=O)[O-])C[C@@H]2/C=N\O

| bond | length (Å) |
| --- | --- |
| N1-C2 | 1.350 |
| C2=O3 | 1.218 |
| C2-C4 | 1.551 |
| C4-S5 | 1.826 |
| S5-C6 | 1.813 |
| C6-C7 | 1.533 |
| C7-S8 | 1.780 |
| S8-N9 | 1.639 |
| S8=O10 | 1.436 |
| S8=O11 | 1.427 |
| C7-C12 | 1.556 |
| C12-C13 | 1.527 |
| C13-C14 | 1.534 |
| C14-N15 | 1.417 |
| C14-N16 | 1.567 |
| N16=O17 | 1.219 |
| N16-O18 | 1.220 |
| C14-C19 | 1.528 |
| C19-C20 | 1.545 |
| C20-C21 | 1.501 |
| C21=N22 | 1.276 |
| N22-O23 | 1.407 |
| C12-C4 | 1.543 |
| C20-C4 | 1.537 |
| N1-H24 | 1.007 |
| N1-H25 | 1.005 |
| C6-H26 | 1.086 |
| C6-H27 | 1.089 |
| C7-H28 | 1.090 |
| N9-H29 | 1.010 |
| N9-H30 | 1.010 |
| C12-H31 | 1.089 |
| C13-H32 | 1.091 |
| C13-H33 | 1.087 |
| N15-H34 | 1.011 |
| N15-H35 | 1.010 |
| C19-H36 | 1.089 |
| C19-H37 | 1.090 |
| C20-H38 | 1.089 |
| C21-H39 | 1.081 |
| O23-H40 | 0.960 |

| angle | value (degrees) |
| --- | --- |
| N1-C2-O3 | 121.8 |
| N1-C2-C4 | 118.7 |
| O3-C2-C4 | 119.4 |
| C2-C4-S5 | 105.9 |
| C2-C4-C12 | 119.9 |
| C2-C4-C20 | 106.1 |
| S5-C4-C12 | 103.2 |
| S5-C4-C20 | 114.2 |
| C12-C4-C20 | 107.8 |
| C4-S5-C6 | 90.6 |
| S5-C6-C7 | 105.7 |
| C6-C7-S8 | 113.3 |
| C6-C7-C12 | 108.8 |
| S8-C7-C12 | 115.2 |